# Calculated conformers of CCC1=C[C@H]1C(C)=O (gas phase, atoms numbered as in the SMILES, hydrogens last, from a machine-learned potential, ±0.4 kJ/mol)

conformer: shape | ΔE (kJ/mol)
1: C1-C2-C3-C4 -1°; C4-C5-C6-C7 26° | 0.0
2: C1-C2-C3-C4 2°; C4-C5-C6-C7 -149° | 0.4
3: C1-C2-C3-C4 -130°; C4-C5-C6-C7 23° | 0.8
4: C1-C2-C3-C4 129°; C4-C5-C6-C7 -149° | 1.7